Effects of one substituent (calculated, isolated molecules, 298.15 K, from a machine-learned potential, ±2 kJ/mol)

Bond dissociation enthalpy

substituent: molecule | product | bond dissociation enthalpy (kJ/mol)
acetyl: CC(=O)CC(=O)Oc1ccccc1 | CC(=O)CC(=O)Oc1[c]cccc1 + [H] | 478
oxiranyl: O=C(CC1CO1)Oc1ccccc1 | O=C(CC1CO1)Oc1[c]cccc1 + [H] | 475
cyclobutyl: O=C(CC1CCC1)Oc1ccccc1 | O=C(CC1CCC1)Oc1[c]cccc1 + [H] | 476
phenyl: O=C(Cc1ccccc1)Oc1ccccc1 | O=C(Cc1ccccc1)Oc1[c]cccc1 + [H] | 480
propynyl: CC#CCC(=O)Oc1ccccc1 | CC#CCC(=O)Oc1[c]cccc1 + [H] | 476

Deprotonation enthalpy

substituent: molecule | product | deprotonation enthalpy (kJ/mol)
4-pyridyl: COCC(Cc1ccncc1)OC(C)=O | [CH2-]C(=O)OC(COC)Cc1ccncc1 | 1514
trimethylsilyl: COCC(C[Si](C)(C)C)OC(C)=O | [CH2-]C(=O)OC(COC)C[Si](C)(C)C | 1531
methyl: CCC(COC)OC(C)=O | [CH2-]C(=O)OC(CC)COC | 1542
trifluoromethoxy: COCC(COC(F)(F)F)OC(C)=O | [CH2-]C(=O)OC(COC)COC(F)(F)F | 1512
phenoxy: COCC(COc1ccccc1)OC(C)=O | [CH2-]C(=O)OC(COC)COc1ccccc1 | 1521

chloro: CP(C)CC(=O)Cl | CP(C)[CH-]C(=O)Cl | 1422
bromo: CP(C)CC(=O)Br | CP(C)[CH-]C(=O)Br | 1404
trifluoromethyl: CP(C)CC(=O)C(F)(F)F | CP(C)[CH-]C(=O)C(F)(F)F | 1413
allyl: C=CCC(=O)CP(C)C | C=CCC(=O)[CH-]P(C)C | 1473
methyl: CC(=O)CP(C)C | CC(=O)[CH-]P(C)C | 1487